Computed bond lengths and angles (gas phase, atoms numbered as in the SMILES, hydrogens last)

ClCC[C@H](Cl)C1CCC1:

bond: length (Å)
- Cl1-C2: 1.790
- C2-C3: 1.513
- C3-C4: 1.516
- C4-Cl5: 1.804
- C4-C6: 1.506
- C6-C7: 1.549
- C7-C8: 1.544
- C8-C9: 1.545
- C9-C6: 1.542

angle: value (degrees)
- Cl1-C2-C3: 111.2
- C2-C3-C4: 114.6
- C3-C4-Cl5: 109.7
- C3-C4-C6: 112.5
- Cl5-C4-C6: 108.9
- C4-C6-C7: 117.1
- C4-C6-C9: 118.8
- C7-C6-C9: 88.3
- C6-C7-C8: 88.0
- C7-C8-C9: 88.4
- C8-C9-C6: 88.3

C[C@H](N1OCC[C@H](CN)[C@H]2CCO[C@@H]21)[C@]12CNO[C@H]1SCSC2:

bond: length (Å)
- C1-C2: 1.530
- C2-N3: 1.470
- N3-O4: 1.443
- O4-C5: 1.424
- C5-C6: 1.524
- C6-C7: 1.542
- C7-C8: 1.528
- C8-N9: 1.464
- C7-C10: 1.526
- C10-C11: 1.526
- C11-C12: 1.518
- C12-O13: 1.435
- O13-C14: 1.412
- C2-C15: 1.549
- C15-C16: 1.538
- C16-N17: 1.470
- N17-O18: 1.462
- O18-C19: 1.408
- C19-S20: 1.812
- S20-C21: 1.794
- C21-S22: 1.821
- S22-C23: 1.803
- C14-N3: 1.460
- C19-C15: 1.563
- C14-C10: 1.528
- C23-C15: 1.530

angle: value (degrees)
- C1-C2-N3: 113.6
- C1-C2-C15: 114.0
- N3-C2-C15: 110.4
- C2-N3-O4: 106.3
- C2-N3-C14: 113.2
- O4-N3-C14: 104.7
- N3-O4-C5: 109.5
- O4-C5-C6: 112.9
- C5-C6-C7: 116.2
- C6-C7-C8: 110.0
- C6-C7-C10: 113.3
- C8-C7-C10: 112.4
- C7-C8-N9: 111.6
- C7-C10-C11: 116.4

C[C@H](N1OCC[C@H](CN)[C@@H]2CCO[C@@H]21)[C@]12CNO[C@@H]1SCSC2:

bond: length (Å)
- C1-C2: 1.528
- C2-N3: 1.482
- N3-O4: 1.443
- O4-C5: 1.424
- C5-C6: 1.517
- C6-C7: 1.526
- C7-C8: 1.536
- C8-N9: 1.458
- C7-C10: 1.538
- C10-C11: 1.544
- C11-C12: 1.534
- C12-O13: 1.428
- O13-C14: 1.412
- C2-C15: 1.556
- C15-C16: 1.545
- C16-N17: 1.488
- N17-O18: 1.443
- O18-C19: 1.406
- C19-S20: 1.802
- S20-C21: 1.815
- C21-S22: 1.804
- S22-C23: 1.814
- C14-N3: 1.455
- C19-C15: 1.538
- C14-C10: 1.535
- C23-C15: 1.537

angle: value (degrees)
- C1-C2-N3: 108.5
- C1-C2-C15: 112.8
- N3-C2-C15: 110.1
- C2-N3-O4: 107.3
- C2-N3-C14: 113.5
- O4-N3-C14: 107.2
- N3-O4-C5: 108.4
- O4-C5-C6: 113.2
- C5-C6-C7: 114.1
- C6-C7-C8: 110.6
- C6-C7-C10: 114.3
- C8-C7-C10: 111.5
- C7-C8-N9: 117.7
- C7-C10-C11: 118.7

CN(/C=C/C(F)F)Cc1ccccc1:

bond: length (Å)
- C1-N2: 1.445
- N2-C3: 1.365
- C3=C4: 1.346
- C4-C5: 1.472
- C5-F6: 1.369
- C5-F7: 1.369
- N2-C8: 1.450
- C8-C9: 1.514
- C9:C10: 1.395
- C10:C11: 1.390
- C11:C12: 1.392
- C12:C13: 1.390
- C13:C14: 1.391
- C14:C9: 1.392

angle: value (degrees)
- C1-N2-C3: 118.3
- C1-N2-C8: 116.7
- C3-N2-C8: 119.0
- N2-C3-C4: 127.0
- C3-C4-C5: 119.7
- C4-C5-F6: 111.5
- C4-C5-F7: 111.2
- F6-C5-F7: 105.1
- N2-C8-C9: 114.3
- C8-C9-C10: 120.9
- C8-C9-C14: 120.1
- C10-C9-C14: 119.0
- C9-C10-C11: 120.4
- C10-C11-C12: 120.2

CN(/C=C\C(F)F)Cc1ccccc1:

bond: length (Å)
- C1-N2: 1.447
- N2-C3: 1.366
- C3=C4: 1.350
- C4-C5: 1.480
- C5-F6: 1.378
- C5-F7: 1.363
- N2-C8: 1.441
- C8-C9: 1.516
- C9:C10: 1.395
- C10:C11: 1.389
- C11:C12: 1.392
- C12:C13: 1.389
- C13:C14: 1.392
- C14:C9: 1.392

angle: value (degrees)
- C1-N2-C3: 119.3
- C1-N2-C8: 116.0
- C3-N2-C8: 123.4
- N2-C3-C4: 131.8
- C3-C4-C5: 128.9
- C4-C5-F6: 112.1
- C4-C5-F7: 109.0
- F6-C5-F7: 105.6
- N2-C8-C9: 115.4
- C8-C9-C10: 119.2
- C8-C9-C14: 121.7
- C10-C9-C14: 119.0
- C9-C10-C11: 120.6
- C10-C11-C12: 120.1

c1ccc(C[C@H]2CCC[C@H]2c2ccccc2)cc1:

bond: length (Å)
- C1:C2: 1.391
- C2:C3: 1.390
- C3:C4: 1.397
- C4-C5: 1.508
- C5-C6: 1.524
- C6-C7: 1.528
- C7-C8: 1.538
- C8-C9: 1.549
- C9-C10: 1.540
- C10-C11: 1.510
- C11:C12: 1.398
- C12:C13: 1.391
- C13:C14: 1.390
- C14:C15: 1.390
- C15:C16: 1.390
- C4:C17: 1.395
- C17:C18: 1.391
- C18:C1: 1.390
- C10-C6: 1.548
- C16:C11: 1.397

angle: value (degrees)
- C2-C1-C18: 119.4
- C1-C2-C3: 120.2
- C2-C3-C4: 121.0
- C3-C4-C5: 121.3
- C3-C4-C17: 118.2
- C5-C4-C17: 120.5
- C4-C5-C6: 114.8
- C5-C6-C7: 113.4
- C5-C6-C10: 116.9
- C7-C6-C10: 103.6
- C6-C7-C8: 104.8
- C7-C8-C9: 105.8
- C8-C9-C10: 106.6
- C9-C10-C11: 113.8